# Bond lengths and angles (computed, isolated molecules, atoms numbered as in the SMILES, hydrogens last)

## CP(C)[C@@H]1C[C@@]2(P(C)C)COC[C@H](/N=C/c3ccccc3Br)[C@@H]12

{"bond": "C1-P2", "length_angstrom": 1.838}
{"bond": "P2-C3", "length_angstrom": 1.839}
{"bond": "P2-C4", "length_angstrom": 1.835}
{"bond": "C4-C5", "length_angstrom": 1.550}
{"bond": "C5-C6", "length_angstrom": 1.552}
{"bond": "C6-P7", "length_angstrom": 1.849}
{"bond": "P7-C8", "length_angstrom": 1.836}
{"bond": "P7-C9", "length_angstrom": 1.838}
{"bond": "C6-C10", "length_angstrom": 1.532}
{"bond": "C10-O11", "length_angstrom": 1.413}
{"bond": "O11-C12", "length_angstrom": 1.409}
{"bond": "C12-C13", "length_angstrom": 1.526}
{"bond": "C13-N14", "length_angstrom": 1.452}
{"bond": "N14=C15", "length_angstrom": 1.272}
{"bond": "C15-C16", "length_angstrom": 1.472}
{"bond": "C16:C17", "length_angstrom": 1.401}
{"bond": "C17:C18", "length_angstrom": 1.384}
{"bond": "C18:C19", "length_angstrom": 1.393}
{"bond": "C19:C20", "length_angstrom": 1.387}
{"bond": "C20:C21", "length_angstrom": 1.390}
{"bond": "C21-Br22", "length_angstrom": 1.897}
{"bond": "C13-C23", "length_angstrom": 1.525}
{"bond": "C23-C4", "length_angstrom": 1.550}
{"bond": "C23-C6", "length_angstrom": 1.560}
{"bond": "C21:C16", "length_angstrom": 1.396}

{"angle": "C1-P2-C3", "value_degrees": 99.2}
{"angle": "C1-P2-C4", "value_degrees": 98.8}
{"angle": "C3-P2-C4", "value_degrees": 99.9}
{"angle": "P2-C4-C5", "value_degrees": 116.4}
{"angle": "P2-C4-C23", "value_degrees": 116.9}
{"angle": "C5-C4-C23", "value_degrees": 88.3}
{"angle": "C4-C5-C6", "value_degrees": 89.1}
{"angle": "C5-C6-P7", "value_degrees": 114.3}
{"angle": "C5-C6-C10", "value_degrees": 109.9}
{"angle": "C5-C6-C23", "value_degrees": 87.9}
{"angle": "P7-C6-C10", "value_degrees": 110.0}
{"angle": "P7-C6-C23", "value_degrees": 123.0}
{"angle": "C10-C6-C23", "value_degrees": 109.7}
{"angle": "C6-P7-C8", "value_degrees": 102.3}

## CP(C)[C@@H]1C[C@@]2(P(C)C)COC[C@H](/N=C/c3ccccc3Br)[C@H]12

{"bond": "C1-P2", "length_angstrom": 1.841}
{"bond": "P2-C3", "length_angstrom": 1.843}
{"bond": "P2-C4", "length_angstrom": 1.851}
{"bond": "C4-C5", "length_angstrom": 1.566}
{"bond": "C5-C6", "length_angstrom": 1.565}
{"bond": "C6-P7", "length_angstrom": 1.882}
{"bond": "P7-C8", "length_angstrom": 1.837}
{"bond": "P7-C9", "length_angstrom": 1.849}
{"bond": "C6-C10", "length_angstrom": 1.517}
{"bond": "C10-O11", "length_angstrom": 1.430}
{"bond": "O11-C12", "length_angstrom": 1.418}
{"bond": "C12-C13", "length_angstrom": 1.546}
{"bond": "C13-N14", "length_angstrom": 1.442}
{"bond": "N14=C15", "length_angstrom": 1.272}
{"bond": "C15-C16", "length_angstrom": 1.469}
{"bond": "C16:C17", "length_angstrom": 1.401}
{"bond": "C17:C18", "length_angstrom": 1.385}
{"bond": "C18:C19", "length_angstrom": 1.392}
{"bond": "C19:C20", "length_angstrom": 1.389}
{"bond": "C20:C21", "length_angstrom": 1.389}
{"bond": "C21-Br22", "length_angstrom": 1.897}
{"bond": "C13-C23", "length_angstrom": 1.509}
{"bond": "C23-C4", "length_angstrom": 1.543}
{"bond": "C23-C6", "length_angstrom": 1.540}
{"bond": "C21:C16", "length_angstrom": 1.395}

{"angle": "C1-P2-C3", "value_degrees": 98.2}
{"angle": "C1-P2-C4", "value_degrees": 97.0}
{"angle": "C3-P2-C4", "value_degrees": 96.8}
{"angle": "P2-C4-C5", "value_degrees": 117.7}
{"angle": "P2-C4-C23", "value_degrees": 118.9}
{"angle": "C5-C4-C23", "value_degrees": 84.9}
{"angle": "C4-C5-C6", "value_degrees": 89.5}
{"angle": "C5-C6-P7", "value_degrees": 105.1}
{"angle": "C5-C6-C10", "value_degrees": 127.0}
{"angle": "C5-C6-C23", "value_degrees": 85.1}
{"angle": "P7-C6-C10", "value_degrees": 113.1}
{"angle": "P7-C6-C23", "value_degrees": 119.9}
{"angle": "C10-C6-C23", "value_degrees": 104.9}
{"angle": "C6-P7-C8", "value_degrees": 107.2}

## C#CN[C@@H](N)C(=O)O

{"bond": "C1#C2", "length_angstrom": 1.206}
{"bond": "C2-N3", "length_angstrom": 1.351}
{"bond": "N3-C4", "length_angstrom": 1.452}
{"bond": "C4-N5", "length_angstrom": 1.446}
{"bond": "C4-C6", "length_angstrom": 1.532}
{"bond": "C6=O7", "length_angstrom": 1.200}
{"bond": "C6-O8", "length_angstrom": 1.330}

{"angle": "C1-C2-N3", "value_degrees": 176.0}
{"angle": "C2-N3-C4", "value_degrees": 115.9}
{"angle": "N3-C4-N5", "value_degrees": 114.4}
{"angle": "N3-C4-C6", "value_degrees": 107.2}
{"angle": "N5-C4-C6", "value_degrees": 110.2}
{"angle": "C4-C6-O7", "value_degrees": 122.5}
{"angle": "C4-C6-O8", "value_degrees": 113.8}
{"angle": "O7-C6-O8", "value_degrees": 123.7}

## C/N=C(\C#N)CB(O)O

{"bond": "C1-N2", "length_angstrom": 1.450}
{"bond": "N2=C3", "length_angstrom": 1.274}
{"bond": "C3-C4", "length_angstrom": 1.461}
{"bond": "C4#N5", "length_angstrom": 1.158}
{"bond": "C3-C6", "length_angstrom": 1.500}
{"bond": "C6-B7", "length_angstrom": 1.590}
{"bond": "B7-O8", "length_angstrom": 1.362}
{"bond": "B7-O9", "length_angstrom": 1.351}

{"angle": "C1-N2-C3", "value_degrees": 121.0}
{"angle": "N2-C3-C4", "value_degrees": 121.6}
{"angle": "N2-C3-C6", "value_degrees": 123.0}
{"angle": "C4-C3-C6", "value_degrees": 115.4}
{"angle": "C3-C4-N5", "value_degrees": 178.7}
{"angle": "C3-C6-B7", "value_degrees": 117.3}
{"angle": "C6-B7-O8", "value_degrees": 115.8}
{"angle": "C6-B7-O9", "value_degrees": 123.9}
{"angle": "O8-B7-O9", "value_degrees": 120.3}

## CO[C@@](O)(C=O)CN(C)C

{"bond": "C1-O2", "length_angstrom": 1.421}
{"bond": "O2-C3", "length_angstrom": 1.413}
{"bond": "C3-O4", "length_angstrom": 1.388}
{"bond": "C3-C5", "length_angstrom": 1.530}
{"bond": "C5=O6", "length_angstrom": 1.208}
{"bond": "C3-C7", "length_angstrom": 1.518}
{"bond": "C7-N8", "length_angstrom": 1.455}
{"bond": "N8-C9", "length_angstrom": 1.457}
{"bond": "N8-C10", "length_angstrom": 1.454}

{"angle": "C1-O2-C3", "value_degrees": 114.6}
{"angle": "O2-C3-O4", "value_degrees": 112.5}
{"angle": "O2-C3-C5", "value_degrees": 107.7}
{"angle": "O2-C3-C7", "value_degrees": 105.7}
{"angle": "O4-C3-C5", "value_degrees": 109.1}
{"angle": "O4-C3-C7", "value_degrees": 112.2}
{"angle": "C5-C3-C7", "value_degrees": 109.6}
{"angle": "C3-C5-O6", "value_degrees": 121.6}
{"angle": "C3-C7-N8", "value_degrees": 111.3}
{"angle": "C7-N8-C9", "value_degrees": 112.3}
{"angle": "C7-N8-C10", "value_degrees": 110.5}
{"angle": "C9-N8-C10", "value_degrees": 109.6}